## Heats of reaction (computed, isolated molecules, 298.15 K, ±0.4 to 1 kcal/mol)

reaction,type,reaction enthalpy (kcal/mol),Gibbs energy of reaction (kcal/mol)
FC(F)(F)Oc1ccc2n[nH]nc2c1 + O[N+](=O)[O-] (nitric acid) ⇌ O=[N+]([O-])c1cc(OC(F)(F)F)cc2n[nH]nc12 + O (water),nitration of the aromatic ring with nitric acid,-23.7,-22.2
FC(F)(F)Oc1ccc2n[nH]nc2c1 + ClCl (chlorine) ⇌ FC(F)(F)Oc1ccc2n[nH]nc2c1Cl + Cl (hydrogen chloride),chlorination of the aromatic ring,-25.4,-25.0
FC(F)(F)Oc1ccc2n[nH]nc2c1 + O[N+](=O)[O-] (nitric acid) ⇌ O=[N+]([O-])c1c(OC(F)(F)F)ccc2n[nH]nc12 + O (water),nitration of the aromatic ring with nitric acid,-18.8,-17.6
FC(F)(F)Oc1ccc2n[nH]nc2c1 + ClCl (chlorine) ⇌ FC(F)(F)Oc1cc(Cl)c2n[nH]nc2c1 + Cl (hydrogen chloride),chlorination of the aromatic ring,-27.0,-26.4
O=C(O)C=[O+][O-] + C (methane) ⇌ CC=[O+][O-] + O=CO (formic acid),exchange of groups with methane,1.5,-0.9
O=C(O)C=[O+][O-] + C (methane) ⇌ C=[O+][O-] + CC(=O)O (acetic acid),exchange of groups with methane,4.8,1.9
O=C(O)C=[O+][O-] ⇌ C=[O+][O-] + O=C=O (carbon dioxide),loss of carbon dioxide,-4.3,-15.2
O=C(O)C=[O+][O-] + CO (methanol) ⇌ COC(=O)C=[O+][O-] + O (water),esterification with methanol,-1.4,-0.9
CCS(=O)(=O)NCC(=O)OC + C (methane) ⇌ CCNS(=O)(=O)CC + COC=O (methyl formate),exchange of groups with methane,8.4,5.8
CCS(=O)(=O)NCC(=O)OC + O (water) ⇌ CCS(=O)(=O)NCC(=O)O + CO (methanol),hydrolysis of the C(=O)-O bond,5.3,4.0
CCS(=O)(=O)NCC(=O)OC + C (methane) ⇌ CC (ethane) + COC(=O)CNS(C)(=O)=O,exchange of groups with methane,3.9,2.7
CCS(=O)(=O)NCC(=O)OC + ClCl (chlorine) ⇌ CCS(=O)(=O)NCC(=O)OCCl + Cl (hydrogen chloride),chlorination of a saturated carbon,-27.2,-26.5
CC(C)COC(=O)NCC=O + C#N (hydrogen cyanide) ⇌ CC(C)COC(=O)NCC(O)C#N,addition of hydrogen cyanide to the carbonyl group,-15.8,-3.6
CC(C)COC(=O)NCC=O + O (water) ⇌ CC(C)CO + O=CCNC(=O)O,hydrolysis of the C(=O)-O bond,4.4,2.7
CC(C)COC(=O)NCC=O + [H][H] (hydrogen) ⇌ CC(C)COC(=O)NCCO,hydrogenation of the C=O bond,-18.4,-9.2
CC(C)COC(=O)NCC=O + O (water) ⇌ CC(C)COC(=O)O + NCC=O,hydrolysis of the C(=O)-N bond,8.2,6.7
c1ccc2c(c1)ccc1conc12 + ClCl (chlorine) ⇌ Clc1cccc2c1ccc1conc12 + Cl (hydrogen chloride),chlorination of the aromatic ring,-28.6,-28.1
c1ccc2c(c1)ccc1conc12 + O[N+](=O)[O-] (nitric acid) ⇌ O=[N+]([O-])c1cccc2c1ccc1conc12 + O (water),nitration of the aromatic ring with nitric acid,-25.9,-24.6
c1ccc2c(c1)ccc1conc12 + ClCl (chlorine) ⇌ Clc1ccc2ccc3conc3c2c1 + Cl (hydrogen chloride),chlorination of the aromatic ring,-29.0,-28.5
c1ccc2c(c1)ccc1conc12 + O[N+](=O)[O-] (nitric acid) ⇌ O=[N+]([O-])c1ccc2ccc3conc3c2c1 + O (water),nitration of the aromatic ring with nitric acid,-29.6,-28.2
O=[N+]([O-])c1ccc2c(C3CC3)c[nH]c2c1 + [H][H] (hydrogen) ⇌ CCCc1c[nH]c2cc([N+](=O)[O-])ccc12,opening of the three-membered ring with hydrogen,-36.2,-28.3
O=[N+]([O-])c1ccc2c(C3CC3)c[nH]c2c1 + ClCl (chlorine) ⇌ O=[N+]([O-])c1cc(Cl)c2c(C3CC3)c[nH]c2c1 + Cl (hydrogen chloride),chlorination of the aromatic ring,-28.0,-27.3
O=[N+]([O-])c1ccc2c(C3CC3)c[nH]c2c1 + O[N+](=O)[O-] (nitric acid) ⇌ O=[N+]([O-])c1cc2[nH]cc(C3CC3)c2cc1[N+](=O)[O-] + O (water),nitration of the aromatic ring with nitric acid,-20.6,-18.9
O=[N+]([O-])c1ccc2c(C3CC3)c[nH]c2c1 + O[N+](=O)[O-] (nitric acid) ⇌ O=[N+]([O-])c1ccc2c(C3CC3)c[nH]c2c1[N+](=O)[O-] + O (water),nitration of the aromatic ring with nitric acid,-21.3,-19.5
Cc1ccc(-c2cc(-c3cccs3)on2)cc1 + O[N+](=O)[O-] (nitric acid) ⇌ Cc1ccc(-c2cc(-c3cccs3)on2)cc1[N+](=O)[O-] + O (water),nitration of the aromatic ring with nitric acid,-28.5,-26.0
Cc1ccc(-c2cc(-c3cccs3)on2)cc1 + O[N+](=O)[O-] (nitric acid) ⇌ Cc1ccc(-c2cc(-c3sccc3[N+](=O)[O-])on2)cc1 + O (water),nitration of the aromatic ring with nitric acid,-25.3,-23.3
Cc1ccc(-c2cc(-c3cccs3)on2)cc1 + ClCl (chlorine) ⇌ Cc1ccc(-c2cc(-c3cccs3)on2)cc1Cl + Cl (hydrogen chloride),chlorination of the aromatic ring,-30.0,-28.7
Cc1ccc(-c2cc(-c3cccs3)on2)cc1 + ClCl (chlorine) ⇌ ClCc1ccc(-c2cc(-c3cccs3)on2)cc1 + Cl (hydrogen chloride),chlorination of a saturated carbon,-27.0,-25.7
CC(=O)OC(N)C(=O)NCS(C)(=O)=O + C (methane) ⇌ CC (ethane) + CS(=O)(=O)CNC(=O)C(N)OC=O,exchange of groups with methane,9.0,8.6
CC(=O)OC(N)C(=O)NCS(C)(=O)=O + ClCl (chlorine) ⇌ CS(=O)(=O)CNC(=O)C(N)OC(=O)CCl + Cl (hydrogen chloride),chlorination of a saturated carbon,-21.5,-21.2
CC(=O)OC(N)C(=O)NCS(C)(=O)=O + O (water) ⇌ CC(=O)OC(N)C(=O)O + CS(=O)(=O)CN,hydrolysis of the C(=O)-N bond,9.0,6.7
CC(=O)OC(N)C(=O)NCS(C)(=O)=O + O (water) ⇌ CC(=O)O (acetic acid) + CS(=O)(=O)CNC(=O)C(N)O,hydrolysis of the C(=O)-O bond,0.0,-2.5